**Calculated conformers (isolated molecules, atoms numbered as in the SMILES, hydrogens last, ±0.1 kcal/mol)**

O[C@H](Cl)Nc1[nH]cc(Cl)c1OC(F)(F)F:

conformer,shape,ΔE (kcal/mol)
1,H16-O1-C2-Cl3 64°; O1-C2-N4-C5 -78°; C2-N4-C5-N6 56°; C8-C10-O11-C12 -96°; C10-O11-C12-F13 -64°,0.00
2,H16-O1-C2-Cl3 65°; O1-C2-N4-C5 -78°; C2-N4-C5-N6 52°; C8-C10-O11-C12 96°; C10-O11-C12-F13 -177°,0.12
3,H16-O1-C2-Cl3 179°; O1-C2-N4-C5 67°; C2-N4-C5-N6 -39°; C8-C10-O11-C12 96°; C10-O11-C12-F13 -55°; hydrogen bond N6-H···O1 2.24 Å,1.24

C[Si](C)(C)[C@H]1COC(=O)[C@@H]1OC(F)(F)F:

conformer,shape,ΔE (kcal/mol)
1,C1-Si2-C5-C6 -72°; C8-C10-O11-C12 108°; C10-O11-C12-F13 -178°,0.00
2,C1-Si2-C5-C6 -177°; C8-C10-O11-C12 149°; C10-O11-C12-F13 176°,0.73
3,C1-Si2-C5-C6 169°; C8-C10-O11-C12 77°; C10-O11-C12-F13 21°,2.07
4,C1-Si2-C5-C6 57°; C8-C10-O11-C12 -72°; C10-O11-C12-F13 -82°,2.14

C=CC/C=C/C=C\C=C/c1ccc(Cl)cc1:

conformer,shape,ΔE (kcal/mol)
1,C1-C2-C3-C4 -118°; C2-C3-C4-C5 -119°; C4-C5-C6-C7 179°; C6-C7-C8-C9 173°; C8-C9-C10-C11 -39°,0.00
2,C1-C2-C3-C4 -119°; C2-C3-C4-C5 -116°; C4-C5-C6-C7 -179°; C6-C7-C8-C9 -172°; C8-C9-C10-C11 -143°,0.01
3,C1-C2-C3-C4 -117°; C2-C3-C4-C5 12°; C4-C5-C6-C7 178°; C6-C7-C8-C9 173°; C8-C9-C10-C11 144°,0.11
4,C1-C2-C3-C4 -10°; C2-C3-C4-C5 114°; C4-C5-C6-C7 177°; C6-C7-C8-C9 173°; C8-C9-C10-C11 -38°,0.17
5,C1-C2-C3-C4 121°; C2-C3-C4-C5 -114°; C4-C5-C6-C7 -177°; C6-C7-C8-C9 -174°; C8-C9-C10-C11 -145°,0.57

C=CC/C=C/C=C\C=C\c1ccc(Cl)cc1:

conformer,shape,ΔE (kcal/mol)
1,C1-C2-C3-C4 -120°; C2-C3-C4-C5 -119°; C4-C5-C6-C7 178°; C6-C7-C8-C9 -179°; C8-C9-C10-C11 7°,0.00
2,C1-C2-C3-C4 118°; C2-C3-C4-C5 -14°; C4-C5-C6-C7 179°; C6-C7-C8-C9 -180°; C8-C9-C10-C11 3°,0.00
3,C1-C2-C3-C4 11°; C2-C3-C4-C5 -114°; C4-C5-C6-C7 -178°; C6-C7-C8-C9 180°; C8-C9-C10-C11 178°,0.12
4,C1-C2-C3-C4 10°; C2-C3-C4-C5 -116°; C4-C5-C6-C7 180°; C6-C7-C8-C9 -179°; C8-C9-C10-C11 -174°,0.12

CCC[C@H](CO)OC(C)=O:

conformer,shape,ΔE (kcal/mol)
1,C1-C2-C3-C4 179°; C2-C3-C4-C5 -179°; C3-C4-C5-O6 148°; C4-C5-O6-H21 46°; C3-C4-O7-C8 -165°; hydrogen bond O6-H···O10 1.92 Å,0.00
2,C1-C2-C3-C4 60°; C2-C3-C4-C5 177°; C3-C4-C5-O6 150°; C4-C5-O6-H21 42°; C3-C4-O7-C8 -163°; hydrogen bond O6-H···O10 1.92 Å,0.18
3,C1-C2-C3-C4 -177°; C2-C3-C4-C5 -61°; C3-C4-C5-O6 -33°; C4-C5-O6-H21 -57°; C3-C4-O7-C8 72°; hydrogen bond O6-H···O10 1.88 Å,0.42
4,C1-C2-C3-C4 -58°; C2-C3-C4-C5 -63°; C3-C4-C5-O6 -179°; C4-C5-O6-H21 56°; C3-C4-O7-C8 -83°,0.86
5,C1-C2-C3-C4 60°; C2-C3-C4-C5 180°; C3-C4-C5-O6 67°; C4-C5-O6-H21 77°; C3-C4-O7-C8 -153°,1.36

NCc1nccc2ncnnc12:

conformer,shape,ΔE (kcal/mol)
1,H13-N1-C2-C3 -58°; N1-C2-C3-N4 0°,0.00
2,H13-N1-C2-C3 163°; N1-C2-C3-N4 -117°,0.54
3,H13-N1-C2-C3 46°; N1-C2-C3-N4 -27°,0.58